Isomers, calculated (gas phase, 298.15 K)

**C5H9NO3 (±0.4 kcal/mol)**

isomer,enthalpy above the lowest of these (kcal/mol)
C=CCNC(=O)COO,84.7
COCNC(=O)CC=O,23.8
O=CCC(=O)NCCO,14.7
O=CCNC(=O)CCO,13.8
CNC(=O)COC(C)=O,0.0

**C5H10Si (±0.16 kcal/mol)**

isomer,enthalpy above the lowest of these (kcal/mol)
[SiH3]/C=C/C1CC1,0.0
[SiH3]/C=C\C1CC1,0.0

**C11H17F3 (±0.2 kcal/mol)**

isomer,enthalpy above the lowest of these (kcal/mol)
CC(C)(C)[C@H]1C=CCC[C@H]1C(F)(F)F,4.7
CC(C)(C)[C@H]1C=CCC[C@@H]1C(F)(F)F,0.0

**C14H17BrN2O4 (±0.3 kcal/mol)**

isomer,enthalpy above the lowest of these (kcal/mol)
C=C[C@H](O[C@@H]1CO[C@H]1Br)C(C)(C)c1ccnc(C(=O)O)n1,1.8
C=C[C@H](O[C@H]1CO[C@@H]1Br)C(C)(C)c1ccnc(C(=O)O)n1,1.6
C=C[C@H](O[C@H]1CO[C@H]1Br)C(C)(C)c1ccnc(C(=O)O)n1,0.2
C=C[C@H](O[C@@H]1CO[C@@H]1Br)C(C)(C)c1ccnc(C(=O)O)n1,0.0

**C7H13NO (±0.19 kcal/mol)**

isomer,enthalpy above the lowest of these (kcal/mol)
C1C[C@H]2CC[C@@H]2NCO1,1.2
C1C[C@H]2CC[C@H]2NCO1,0.0

**C11H12N2O3S2 (±0.3 kcal/mol)**

isomer,enthalpy above the lowest of these (kcal/mol)
C#CNS(=O)(=O)[C@](C)(C=C)c1csnc1/C=C/O,7.5
C#CNS(=O)(=O)[C@](C)(C=C)c1csnc1/C=C\O,0.0

**C5H9NO5 (±0.5 kcal/mol)**

isomer,enthalpy above the lowest of these (kcal/mol)
CO[C@H](N)C(=O)OCC(=O)O,7.4
CC(=O)OCOC(=O)[C@H](N)O,0.0

**C13H13FO2S (±0.3 kcal/mol)**

isomer,enthalpy above the lowest of these (kcal/mol)
CS(=O)(=O)[C@@H]1C=C[C@H](c2ccc(F)cc2)C=C1,0.3
CS(=O)(=O)[C@@H]1C=C[C@@H](c2ccc(F)cc2)C=C1,0.0